## Conformers, calculated (gas phase, atoms numbered as in the SMILES, hydrogens last, machine-learned potential, ±0.004 eV)

### NN[C@H]1COC[C@@]2(SCc3cc[nH]c3)CCCC[C@@H]12

| conformer | shape | relative energy (eV) |
| --- | --- | --- |
| 1 | H20-N1-N2-C3 150°; N1-N2-C3-C4 65°; C6-C7-S8-C9 -76°; C7-S8-C9-C10 170°; S8-C9-C10-C11 -74°; N2 on C3 axial; S8 on C7 equatorial; C15 on C7 axial; C18 on C19 equatorial; C6 on C7 equatorial; S8 on C7 axial; C3 on C19 axial | 0.000 |
| 2 | H20-N1-N2-C3 87°; N1-N2-C3-C4 168°; C6-C7-S8-C9 39°; C7-S8-C9-C10 66°; S8-C9-C10-C11 58° | 0.078 |
| 3 | H20-N1-N2-C3 -93°; N1-N2-C3-C4 67°; C6-C7-S8-C9 -29°; C7-S8-C9-C10 173°; S8-C9-C10-C11 -74°; N2 on C3 equatorial; S8 on C7 axial; C15 on C7 equatorial; C18 on C19 axial; C6 on C7 axial; S8 on C7 equatorial; C3 on C19 equatorial | 0.082 |
| 4 | H20-N1-N2-C3 87°; N1-N2-C3-C4 71°; C6-C7-S8-C9 38°; C7-S8-C9-C10 66°; S8-C9-C10-C11 -122° | 0.151 |
| 5 | H20-N1-N2-C3 83°; N1-N2-C3-C4 64°; C6-C7-S8-C9 169°; C7-S8-C9-C10 63°; S8-C9-C10-C11 -118° | 0.153 |

### C=CC/C=C\C(=O)CCl

| conformer | shape | relative energy (eV) |
| --- | --- | --- |
| 1 | C1-C2-C3-C4 -114°; C2-C3-C4-C5 -91°; C4-C5-C6-O7 16°; C5-C6-C8-Cl9 50° | 0.000 |
| 2 | C1-C2-C3-C4 -114°; C2-C3-C4-C5 -89°; C4-C5-C6-O7 15°; C5-C6-C8-Cl9 -57° | 0.007 |
| 3 | C1-C2-C3-C4 17°; C2-C3-C4-C5 -126°; C4-C5-C6-O7 -17°; C5-C6-C8-Cl9 -54° | 0.029 |
| 4 | C1-C2-C3-C4 117°; C2-C3-C4-C5 -100°; C4-C5-C6-O7 8°; C5-C6-C8-Cl9 -57° | 0.036 |

18
C=CC/C=C\C(=O)CCl conformer 1, 0.000 eV
C -0.9206 3.0586 1.1759
C -0.5836 1.9977 0.4450
C -1.2022 0.6367 0.6039
C -0.1807 -0.3466 1.0955
C 0.6173 -1.1293 0.3538
C 0.6358 -1.1463 -1.1202
O 0.1487 -0.2798 -1.8198
C 1.3708 -2.2968 -1.7862
Cl 0.8657 -3.8734 -1.1297
H -0.4469 4.0176 1.0249
H -1.6871 2.9953 1.9374
H 0.1846 2.0767 -0.3146
H -2.0159 0.6948 1.3269
H -1.6029 0.3117 -0.3546
H -0.0729 -0.4125 2.1723
H 1.2880 -1.8180 0.8503
H 2.4410 -2.2033 -1.6116
H 1.1610 -2.2831 -2.8492

18
C=CC/C=C\C(=O)CCl conformer 2, 0.007 eV
C 0.9035 -2.9147 -1.4627
C 0.2889 -1.9209 -0.8240
C 0.0699 -0.5538 -1.4101
C 0.8648 0.4693 -0.6527
C 0.4817 1.1637 0.4301
C -0.8502 1.0636 1.0558
O -1.6465 0.1735 0.8295
C -1.2444 2.1792 2.0100
Cl -0.0620 2.3370 3.3344
H 1.2766 -2.7885 -2.4708
H 1.0412 -3.8801 -0.9983
H -0.0804 -2.0629 0.1845
H 0.3908 -0.5543 -2.4518
H -0.9903 -0.3117 -1.3639
H 1.8716 0.6445 -1.0149
H 1.1687 1.8723 0.8718
H -2.2106 1.9496 2.4435
H -1.2732 3.1341 1.4898

18
C=CC/C=C\C(=O)CCl conformer 3, 0.029 eV
C 2.0704 0.9865 1.7559
C 2.2115 -0.2390 1.2533
C 1.4328 -0.8009 0.0962
C 0.7585 0.2529 -0.7189
C -0.5370 0.3421 -1.0519
C -1.5926 -0.6231 -0.6827
O -1.3942 -1.7573 -0.2966
C -3.0257 -0.1490 -0.8587
Cl -3.3026 1.3951 -0.0135
H 1.3610 1.6929 1.3460
H 2.6564 1.3094 2.6033
H 2.9234 -0.9163 1.7108
H 2.1250 -1.3402 -0.5586
H 0.7150 -1.5392 0.4472
H 1.4066 1.0543 -1.0586
H -0.8688 1.2058 -1.6136
H -3.2408 0.0177 -1.9125
H -3.6988 -0.8917 -0.4470

18
C=CC/C=C\C(=O)CCl conformer 4, 0.036 eV
C -0.2815 0.3347 -2.8487
C -0.1043 -0.8243 -2.2185
C 0.8594 -1.0088 -1.0772
C 0.1171 -1.3783 0.1721
C -0.2216 -0.5773 1.1938
C 0.1056 0.8584 1.3076
O 0.6124 1.5299 0.4310
C -0.1936 1.5105 2.6486
Cl -1.9107 1.3175 3.0871
H 0.2759 1.2155 -2.5602
H -0.9891 0.4278 -3.6598
H -0.6865 -1.6912 -2.5124
H 1.4275 -0.0958 -0.9335
H 1.5483 -1.8227 -1.3163
H -0.2020 -2.4133 0.2419
H -0.7730 -0.9995 2.0231
H 0.0226 2.5703 2.5830
H 0.3935 1.0466 3.4384

### C/N=C(/CP(C)C)B(O)O

| conformer | shape | relative energy (eV) |
| --- | --- | --- |
| 1 | N2-C3-C4-P5 -102°; C3-C4-P5-C6 -179°; N2-C3-B8-O9 130°; C3-B8-O9-H22 -1°; C3-B8-O10-H23 -177° | 0.000 |
| 2 | N2-C3-C4-P5 -101°; C3-C4-P5-C6 -73°; N2-C3-B8-O9 -127°; C3-B8-O9-H22 -179°; C3-B8-O10-H23 178° | 0.345 |
| 3 | N2-C3-C4-P5 -85°; C3-C4-P5-C6 63°; N2-C3-B8-O9 170°; C3-B8-O9-H22 178°; C3-B8-O10-H23 -176° | 0.347 |

### C/N=C(\CP(C)C)B(O)O

| conformer | shape | relative energy (eV) |
| --- | --- | --- |
| 1 | N2-C3-C4-P5 -81°; C3-C4-P5-C6 -167°; N2-C3-B8-O9 3°; C3-B8-O9-H22 -1°; C3-B8-O10-H23 179°; hydrogen bond O9-H···N2 2.18 Å | 0.000 |
| 2 | N2-C3-C4-P5 100°; C3-C4-P5-C6 -80°; N2-C3-B8-O9 -5°; C3-B8-O9-H22 1°; C3-B8-O10-H23 -179°; hydrogen bond O9-H···N2 2.19 Å | 0.040 |
| 3 | N2-C3-C4-P5 -82°; C3-C4-P5-C6 -174°; N2-C3-B8-O9 1°; C3-B8-O9-H22 0°; C3-B8-O10-H23 -1°; hydrogen bond O9-H···N2 2.15 Å | 0.163 |

### CNc1ccncc1CN

| conformer | shape | relative energy (eV) |
| --- | --- | --- |
| 1 | C1-N2-C3-C4 10°; C7-C8-C9-N10 -125°; C8-C9-N10-H20 62°; hydrogen bond N2-H···N10 2.10 Å | 0.000 |
| 2 | C1-N2-C3-C4 -13°; C7-C8-C9-N10 -108°; C8-C9-N10-H20 -51° | 0.161 |
| 3 | C1-N2-C3-C4 11°; C7-C8-C9-N10 1°; C8-C9-N10-H20 -59° | 0.204 |
| 4 | C1-N2-C3-C4 -15°; C7-C8-C9-N10 -104°; C8-C9-N10-H20 -172° | 0.219 |

### FCc1cccc(/C=C\S)c1

| conformer | shape | relative energy (eV) |
| --- | --- | --- |
| 1 | F1-C2-C3-C4 31°; C6-C7-C8-C9 154°; C8-C9-S10-H19 -170° | 0.000 |
| 2 | F1-C2-C3-C4 -4°; C6-C7-C8-C9 155°; C8-C9-S10-H19 -171° | 0.003 |
| 3 | F1-C2-C3-C4 -172°; C6-C7-C8-C9 -27°; C8-C9-S10-H19 -171° | 0.007 |
| 4 | F1-C2-C3-C4 7°; C6-C7-C8-C9 -135°; C8-C9-S10-H19 8° | 0.021 |
| 5 | F1-C2-C3-C4 -177°; C6-C7-C8-C9 -45°; C8-C9-S10-H19 -7° | 0.022 |